**Computed electron affinities of radicals (isolated molecules, 298.15 K, machine-learned potential, ±1.9 kJ/mol)**

radical	anion	electron affinity (kJ/mol)
COC1=C[N]C(Br)=N1	COc1c[n-]c(Br)n1	241.6